Isomers, calculated (isolated molecules, 298.15 K)

C5H7BO5 (±2 kJ/mol):

| isomer | relative enthalpy (kJ/mol) |
| --- | --- |
| O=C/C(O)=C/C(=O)CB(O)O | 0 |
| COC(=O)C(=C=O)CB(O)O | 8 |
| O=CCC(=O)/C=C(\O)B(O)O | 17 |
| O=CCOC(=O)/C=C\B(O)O | 30 |
| O=CC(=O)CCC(=O)B(O)O | 56 |
| O=C(CC(=O)[C@@H]1CO1)B(O)O | 140 |

C5H9BO4 (±1.9 kJ/mol):

| isomer | relative enthalpy (kJ/mol) |
| --- | --- |
| O=C(O)CC/C=C/B(O)O | 0 |
| O=C(O)C[C@@H]1C[C@@H]1B(O)O | 24 |
| C=CCOC(=O)CB(O)O | 31 |
| OB(O)/C=C(\O)C[C@@H]1CO1 | 146 |

C11H11NO2S (±1 kJ/mol):

| isomer | relative enthalpy (kJ/mol) |
| --- | --- |
| C=C/C=C(/C(=O)NC(C)=O)c1cccs1 | 0 |
| C=C/C=C(\C(=O)NC(C)=O)c1cccs1 | 9 |

C7H12 (±0.7 kJ/mol):

| isomer | relative enthalpy (kJ/mol) |
| --- | --- |
| C/C=C/CC1CC1 | 0 |
| C/C=C\CC1CC1 | 6 |

C7H9F3O2 (±2 kJ/mol):

| isomer | relative enthalpy (kJ/mol) |
| --- | --- |
| CC(=O)CCC(=O)CC(F)(F)F | 0 |
| C=C(C)CC(=O)COC(F)(F)F | 84 |

C4H8N2O (±0.7 kJ/mol):

| isomer | relative enthalpy (kJ/mol) |
| --- | --- |
| NC/C=N/CC=O | 0 |
| NC/C=N\CC=O | 14 |

C5H11N3O2 (±0.8 kJ/mol):

| isomer | relative enthalpy (kJ/mol) |
| --- | --- |
| CN(C)C/C=N/C[N+](=O)[O-] | 0 |
| CN(C)C/C=N\C[N+](=O)[O-] | 9 |

C7H7BrO (±1.7 kJ/mol):

| isomer | relative enthalpy (kJ/mol) |
| --- | --- |
| Cc1cccc(O)c1Br | 0 |
| COc1ccccc1Br | 71 |
| Brc1ccc(C2CC2)o1 | 181 |
| C#C[C@@H](/C=C/Br)OC=C | 367 |